Calculated positions (Å), displacements from the relaxed shape (Å), forces (eV/Å, ±0.009) and work on the way back, half of force times distance (eV), a distorted molecule. Atoms in the order of the SMILES, hydrogens last

CSSCCN

C1: at (-0.579, -0.989, 2.611); moved by (-0.012, 0.101, -0.045); force (1.425, -5.812, 1.345); work (0.332)
S2: at (0.461, -1.305, 1.198); moved by (-0.165, 0.021, -0.120); force (2.807, -0.062, 2.543); work (0.385)
S3: at (-0.690, -1.311, -0.298); moved by (-0.118, 0.029, 0.027); force (-2.286, 0.454, -2.500); work (-0.108)
C4: at (-0.811, 0.458, -0.714); moved by (-0.072, 0.028, 0.003); force (2.694, 0.482, -1.602); work (0.093)
C5: at (0.756, 1.058, -1.153); moved by (0.203, -0.012, 0.025); force (-3.794, -1.515, 4.586); work (0.319)
N6: at (1.046, 0.508, -2.347); moved by (0.056, 0.039, 0.086); force (1.191, -6.942, -2.727); work (0.219)
H7: at (-0.011, -0.989, 3.557); moved by (-0.018, 0.100, -0.025); force (0.451, -0.492, -0.543); work (0.022)
H8: at (-0.966, -0.101, 2.648); moved by (0.114, 0.037, 0.096); force (-2.792, 4.873, -0.568); work (0.096)
H9: at (-1.288, -1.860, 2.689); moved by (-0.004, 0.046, 0.020); force (0.312, 1.274, -0.058); work (-0.028)
H10: at (-1.137, 1.074, 0.118); moved by (0.010, 0.134, -0.037); force (-0.448, -0.164, -0.005); work (0.013)
H11: at (-1.396, 0.531, -1.663); moved by (0.083, 0.076, -0.144); force (0.180, 0.067, 0.995); work (0.062)
H12: at (0.425, 1.970, -1.506); moved by (0.063, -0.160, -0.150); force (-0.023, 3.033, 0.943); work (0.314)
H13: at (1.328, 0.905, -0.153); moved by (0.040, -0.095, 0.216); force (-0.295, 0.686, -1.974); work (0.252)
H14: at (1.289, -0.577, -2.327); moved by (0.091, -0.066, -0.045); force (-1.117, 2.640, 0.355); work (0.146)
H15: at (1.854, 0.803, -2.794); moved by (0.010, -0.102, -0.042); force (1.697, 1.478, -0.790); work (0.050)

Sum of the work: 2.167 eV. Energy above the relaxed shape: 2.213 eV